Calculated positions (Å) and forces (eV/Å, ±0.009), distorted molecules. Atoms in the order of the SMILES, hydrogens last

CSc1ccc(C(N)=O)o1

Energy above the relaxed shape: 0.441 eV

atom x y z Fx Fy Fz
C1 0.130 -2.915 -1.839 -0.001 0.024 -0.015
S2 -0.330 -2.473 -0.159 0.005 -0.001 0.015
C3 -0.054 -0.762 -0.270 -0.002 0.013 -0.007
C4 0.349 0.078 -1.266 0.002 -0.010 0.010
C5 0.371 1.385 -0.690 -0.010 0.007 0.016
C6 -0.016 1.246 0.601 0.020 0.038 -0.026
C7 -0.169 2.233 1.680 0.023 -0.090 -0.129
N8 -0.566 1.725 2.873 0.758 -5.160 -6.313
O9 0.053 3.415 1.488 -0.013 -0.019 0.036
O10 -0.282 -0.074 0.877 0.001 -0.018 -0.008
H11 -0.532 -2.439 -2.558 0.000 0.000 0.002
H12 0.021 -3.994 -1.907 -0.006 -0.021 0.001
H13 1.164 -2.644 -2.037 0.006 -0.002 0.004
H14 0.598 -0.195 -2.275 -0.004 -0.001 -0.009
H15 0.637 2.315 -1.160 0.000 -0.012 0.007
H16 -0.647 2.279 3.555 -0.797 5.233 6.492
H17 -0.718 0.743 2.997 0.020 0.019 -0.076

C=C(C)[C@@H]1C[C@@H]1/C=C/c1ccc(OC)cc1

Energy above the relaxed shape: 0.863 eV

atom x y z Fx Fy Fz
C1 -0.661 -4.248 -0.839 -1.006 0.818 -2.079
C2 0.354 -3.531 -1.363 -0.518 -0.514 0.668
C3 0.294 -2.797 -2.693 -1.767 -2.337 1.053
C4 1.638 -3.442 -0.627 -0.088 1.052 -1.053
C5 1.804 -3.491 0.808 -2.380 -0.327 1.582
C6 1.961 -2.135 0.149 -1.913 -2.346 0.146
C7 0.935 -1.159 0.319 -1.186 3.822 0.317
C8 1.184 0.230 0.410 0.729 -4.099 -0.460
C9 0.245 1.285 0.517 -2.728 -1.115 0.357
C10 0.658 2.559 0.713 1.085 1.937 -0.068
C11 -0.243 3.661 0.829 0.824 -1.764 -0.127
C12 -1.608 3.417 0.786 1.863 -0.524 -0.102
O13 -2.501 4.380 0.927 -1.817 0.297 -0.283
C14 -2.057 5.699 1.071 -0.597 0.010 2.104
C15 -2.061 2.096 0.590 0.218 0.220 0.360
C16 -1.183 1.036 0.505 0.609 0.835 -0.420
H17 -0.627 -4.784 0.075 0.272 -0.251 0.658
H18 -1.626 -4.304 -1.405 0.932 0.008 0.596
H19 1.045 -3.178 -3.329 0.919 -0.298 -0.834
H20 0.419 -1.781 -2.546 0.358 2.118 0.239
H21 -0.691 -2.987 -3.146 0.380 0.160 0.018
H22 2.447 -3.808 -1.199 0.908 -0.213 -0.557
H23 0.842 -3.647 1.371 1.199 0.278 -0.385
H24 2.637 -4.000 1.226 0.610 -0.147 0.230
H25 2.918 -1.815 0.114 2.845 1.109 -0.340
H26 -0.117 -1.496 0.357 0.709 0.065 -0.034
H27 2.232 0.507 0.375 0.052 0.131 0.010
H28 1.773 2.709 0.733 -1.318 0.198 0.054
H29 0.205 4.612 0.949 -0.004 0.806 0.137
H30 -1.478 6.017 0.255 0.936 0.360 -1.132
H31 -2.953 6.328 1.137 0.298 -0.281 0.053
H32 -1.479 5.764 2.025 -0.293 0.275 -0.723
H33 -3.125 1.976 0.566 -0.380 -0.299 -0.064
H34 -1.603 0.051 0.340 0.250 0.016 0.082

C=C[C@@H](CC)S/C=C/c1cccs1

Energy above the relaxed shape: 11.862 eV

atom x y z Fx Fy Fz
C1 1.314 2.899 -0.546 1.910 -6.646 -0.850
C2 1.210 2.244 -1.683 3.604 -4.221 2.207
C3 1.818 0.832 -1.826 -1.821 -1.639 3.495
C4 2.452 0.214 -0.300 0.848 7.961 -3.868
C5 3.135 -0.942 -0.627 -1.529 -7.962 5.053
S6 0.470 -0.390 -2.054 2.413 -0.445 -4.989
C7 -0.564 -0.124 -0.887 -4.754 -1.671 6.342
C8 -1.239 -1.283 -0.315 -0.872 23.228 5.625
C9 -2.479 -0.837 0.997 6.918 -7.825 -8.616
C10 -3.061 -2.049 1.499 1.021 5.276 -1.824
C11 -3.873 -1.311 2.275 -6.276 -7.626 8.512
C12 -3.594 -0.094 2.699 -5.286 4.592 4.025
S13 -2.743 0.611 1.554 2.969 4.032 -1.690
H14 1.729 2.545 0.344 0.660 -0.732 0.873
H15 1.019 3.767 -0.559 -3.258 8.919 0.303
H16 0.830 2.530 -2.550 -1.865 2.043 -3.354
H17 2.440 0.502 -2.683 0.157 1.005 0.706
H18 1.786 0.270 0.582 0.327 -0.127 -0.943
H19 3.259 1.131 -0.358 -1.517 -2.052 1.424
H20 3.780 -1.159 -1.338 2.881 0.716 -4.132
H21 2.425 -1.957 -0.777 1.226 2.607 0.604
H22 3.766 -1.269 0.269 -0.820 0.221 -0.669
H23 -0.733 0.937 -0.379 0.325 -2.333 -1.213
H24 -1.278 -2.109 -0.484 -0.311 -16.936 -3.899
H25 -3.068 -3.053 1.179 0.191 -0.529 -0.290
H26 -4.631 -2.100 3.155 1.668 2.593 -2.536
H27 -4.297 0.714 3.191 1.190 -2.448 -0.298

C=Cc1cccnc1P(C)C

Energy above the relaxed shape: 3.001 eV

atom x y z Fx Fy Fz
C1 2.054 2.476 0.334 -0.020 -0.029 -0.053
C2 1.716 1.184 0.287 0.028 -0.134 0.180
C3 0.759 0.603 -0.665 0.972 0.444 1.317
C4 0.592 1.139 -1.941 4.992 2.636 5.965
C5 -0.263 0.439 -2.519 -2.611 5.485 -14.782
C6 -1.006 -0.565 -2.395 -3.083 -5.719 3.211
N7 -0.868 -1.100 -1.181 -0.537 -1.472 1.363
C8 -0.010 -0.530 -0.325 -0.103 -0.219 0.083
P9 0.171 -1.296 1.341 0.029 0.024 0.031
C10 -0.787 -0.061 2.316 -0.011 -0.007 -0.003
C11 -1.067 -2.633 1.230 -0.005 0.006 0.019
H12 1.608 3.207 -0.327 -0.006 0.013 0.004
H13 2.783 2.832 1.046 0.003 0.014 0.010
H14 2.160 0.495 0.998 0.014 0.024 0.013
H15 1.188 1.990 -2.246 -0.367 -0.205 -0.398
H16 -0.451 0.948 -3.816 0.444 -1.307 3.252
H17 -1.705 -1.063 -3.055 0.257 0.456 -0.204
H18 -0.880 -0.418 3.341 -0.004 0.000 0.004
H19 -0.256 0.889 2.333 0.002 -0.006 0.000
H20 -1.782 0.092 1.896 0.004 -0.002 0.005
H21 -0.709 -3.408 0.557 0.004 -0.011 -0.013
H22 -1.180 -3.063 2.226 0.005 0.002 0.004
H23 -2.026 -2.273 0.867 -0.010 0.008 -0.006

C=C[C@@H](OC/C=C/Br)P(C)C

Energy above the relaxed shape: 0.505 eV

atom x y z Fx Fy Fz
C1 -0.856 1.298 -2.150 -3.908 -0.378 1.112
C2 0.397 1.154 -1.891 2.001 -0.797 1.610
C3 0.954 0.525 -0.637 -0.345 0.401 0.779
O4 -0.073 0.346 0.369 0.976 0.347 -0.641
C5 -0.302 1.539 1.101 -1.844 -1.367 -0.326
C6 -1.537 1.266 1.940 0.822 2.393 0.575
C7 -2.257 0.177 1.924 -0.610 -0.564 0.148
Br8 -3.761 -0.033 3.056 0.110 -0.027 -0.135
P9 1.764 -1.108 -1.000 0.415 0.470 -0.404
C10 2.190 -1.564 0.700 2.272 -2.739 -0.758
C11 0.308 -2.156 -1.267 -0.683 0.638 -1.411
H12 -1.679 0.988 -1.425 1.359 0.346 -0.920
H13 -1.215 1.727 -3.049 -0.097 0.358 -0.762
H14 1.130 1.460 -2.579 0.878 0.369 -0.907
H15 1.756 1.188 -0.201 -0.535 -0.551 -0.446
H16 0.515 1.761 1.747 0.862 0.253 0.499
H17 -0.492 2.371 0.424 0.045 0.171 -0.009
H18 -1.808 2.102 2.613 0.097 -0.617 -0.366
H19 -2.059 -0.651 1.284 0.021 -0.443 -0.207
H20 1.377 -1.556 1.366 -0.998 0.034 0.874
H21 3.028 -0.988 1.069 -0.011 0.432 0.085
H22 2.661 -2.656 0.654 -1.187 2.036 0.098
H23 0.629 -3.169 -1.420 0.161 -0.514 0.040
H24 -0.248 -1.850 -2.196 0.655 -0.170 0.802
H25 -0.383 -2.091 -0.456 -0.460 -0.081 0.670

C=C[C@@H](O)O/C=C\[C@H]1CO1

Energy above the relaxed shape: 5.902 eV

atom x y z Fx Fy Fz
C1 -2.684 -1.044 0.169 4.205 -3.663 -0.833
C2 -1.891 -2.264 -0.012 -1.121 7.515 -0.018
C3 -0.402 -2.023 -0.281 -4.902 3.347 -1.900
O4 -0.155 -2.483 -1.569 5.945 -2.008 3.878
O5 -0.280 -0.481 -0.180 5.125 -3.879 -0.209
C6 1.425 -0.309 -0.216 -5.159 -3.243 0.322
C7 1.688 0.935 0.091 4.409 0.425 -2.192
C8 0.862 2.148 0.249 0.203 -4.231 -1.761
C9 1.576 3.160 0.843 -3.710 3.278 11.935
O10 1.459 3.478 -0.332 -0.758 -0.348 -9.686
H11 -2.251 -0.022 0.119 -0.449 -1.272 0.437
H12 -3.672 -1.224 0.350 -2.672 0.038 0.216
H13 -2.298 -3.150 -0.362 -0.882 -1.799 0.159
H14 -0.061 -2.635 0.458 3.048 -0.932 1.854
H15 -0.835 -2.202 -2.032 -4.957 2.128 -3.786
H16 1.890 -1.414 -0.322 -0.701 3.378 0.219
H17 2.828 1.031 -0.057 -1.540 0.595 0.743
H18 -0.173 1.795 0.251 -0.042 1.689 -0.001
H19 0.773 3.776 1.465 1.839 -0.636 0.043
H20 2.444 3.039 1.393 2.115 -0.379 0.578

FC(F)(F)[C@@H]1CC[C@H](CCl)C1

Energy above the relaxed shape: 1.660 eV

atom x y z Fx Fy Fz
F1 1.605 -1.404 1.587 -1.304 -1.736 1.819
C2 2.140 -0.920 0.550 3.177 4.622 -1.254
F3 3.291 -0.171 1.060 -1.518 -1.265 -0.761
F4 2.655 -1.821 -0.257 -0.193 -0.732 0.152
C5 1.292 0.100 -0.198 2.534 1.433 -1.670
C6 0.761 1.263 0.663 -2.172 -4.844 1.423
C7 -0.747 0.884 0.831 2.064 -0.336 -3.363
C8 -1.165 0.313 -0.572 4.218 1.767 0.124
C9 -2.417 -0.412 -0.571 -0.987 -0.531 1.602
Cl10 -2.784 -1.014 -2.106 -0.602 -1.106 -2.632
C11 0.177 -0.564 -0.899 -4.474 -1.144 4.300
H12 1.970 0.556 -1.024 -0.666 -0.899 1.558
H13 1.193 1.277 1.625 0.809 0.158 0.993
H14 0.837 2.156 0.240 0.577 3.610 -2.032
H15 -1.282 1.702 1.098 -1.827 2.433 0.805
H16 -0.823 0.171 1.564 -0.336 -1.927 1.712
H17 -1.143 1.191 -1.304 -0.430 -1.131 0.837
H18 -2.444 -1.276 0.109 0.317 0.413 0.042
H19 -3.240 0.227 -0.319 -0.342 0.428 0.431
H20 -0.095 -1.567 -0.392 0.586 1.221 -0.587
H21 0.288 -0.807 -1.865 0.573 -0.435 -3.497